Calculated electron affinities of radicals (gas phase, 298.15 K, ±0.5 kcal/mol)

radical,anion,electron affinity (kcal/mol)
C[Si](C)(C)CC([NH])=N,C[Si](C)(C)CC(=N)[NH-],51.0